Conformers (calculated, isolated molecules, atoms numbered as in the SMILES, hydrogens last, machine-learned potential, ±0.004 eV)

CC(C)(C)CC(=N)N:

{"conformer": "1", "shape": "C1-C2-C5-C6 -59°; C2-C5-C6-N7 88°; C5-C6-N8-H21 -169°", "energy_above_the_lowest_ev": 0.000}
{"conformer": "2", "shape": "C1-C2-C5-C6 177°; C2-C5-C6-N7 88°; C5-C6-N8-H21 24°", "energy_above_the_lowest_ev": 0.058}

CN(C)CC(=N)N:

{"conformer": "1", "shape": "C1-N2-C4-C5 70°; N2-C4-C5-N6 -138°; C4-C5-N7-H17 -26°", "energy_above_the_lowest_ev": 0.000}
{"conformer": "2", "shape": "C1-N2-C4-C5 71°; N2-C4-C5-N6 -140°; C4-C5-N7-H17 -24°", "energy_above_the_lowest_ev": 0.035}
{"conformer": "3", "shape": "C1-N2-C4-C5 -75°; N2-C4-C5-N6 -22°; C4-C5-N7-H17 25°", "energy_above_the_lowest_ev": 0.064}
{"conformer": "4", "shape": "C1-N2-C4-C5 -62°; N2-C4-C5-N6 89°; C4-C5-N7-H17 -170°", "energy_above_the_lowest_ev": 0.188}

COC(=O)CC(=N)N:

{"conformer": "1", "shape": "C1-O2-C3-O4 -1°; O2-C3-C5-C6 131°; C3-C5-C6-N7 -125°; C5-C6-N8-H15 -32°; hydrogen bond N8-H···O4 2.13 Å", "energy_above_the_lowest_ev": 0.000}
{"conformer": "2", "shape": "C1-O2-C3-O4 0°; O2-C3-C5-C6 -139°; C3-C5-C6-N7 130°; C5-C6-N8-H15 168°; hydrogen bond N8-H···O4 2.07 Å", "energy_above_the_lowest_ev": 0.015}
{"conformer": "3", "shape": "C1-O2-C3-O4 -1°; O2-C3-C5-C6 -69°; C3-C5-C6-N7 -112°; C5-C6-N8-H15 -31°", "energy_above_the_lowest_ev": 0.065}
{"conformer": "4", "shape": "C1-O2-C3-O4 0°; O2-C3-C5-C6 -174°; C3-C5-C6-N7 -4°; C5-C6-N8-H15 33°; hydrogen bond N7-H···O4 2.06 Å", "energy_above_the_lowest_ev": 0.113}

COCC(=N)N:

{"conformer": "1", "shape": "C1-O2-C3-C4 -71°; O2-C3-C4-N5 141°; C3-C4-N6-H13 24°", "energy_above_the_lowest_ev": 0.000}
{"conformer": "2", "shape": "C1-O2-C3-C4 -176°; O2-C3-C4-N5 -152°; C3-C4-N6-H13 -28°", "energy_above_the_lowest_ev": 0.011}
{"conformer": "3", "shape": "C1-O2-C3-C4 74°; O2-C3-C4-N5 -155°; C3-C4-N6-H13 166°", "energy_above_the_lowest_ev": 0.013}
{"conformer": "4", "shape": "C1-O2-C3-C4 -177°; O2-C3-C4-N5 -151°; C3-C4-N6-H13 -165°", "energy_above_the_lowest_ev": 0.029}
{"conformer": "5", "shape": "C1-O2-C3-C4 -75°; O2-C3-C4-N5 153°; C3-C4-N6-H13 -8°", "energy_above_the_lowest_ev": 0.044}

CS(=O)(=O)CC(=N)N:

{"conformer": "1", "shape": "C1-S2-C5-C6 -62°; S2-C5-C6-N7 113°; C5-C6-N8-H15 31°; hydrogen bond N8-H···O3 2.17 Å", "energy_above_the_lowest_ev": 0.000}
{"conformer": "2", "shape": "C1-S2-C5-C6 55°; S2-C5-C6-N7 -118°; C5-C6-N8-H15 -171°; hydrogen bond N8-H···O4 2.16 Å", "energy_above_the_lowest_ev": 0.017}
{"conformer": "3", "shape": "C1-S2-C5-C6 -178°; S2-C5-C6-N7 125°; C5-C6-N8-H15 26°; hydrogen bond N8-H···O4 2.12 Å", "energy_above_the_lowest_ev": 0.097}

Cc1ccc(CC(=N)N)cc1:

{"conformer": "1", "shape": "C4-C5-C6-C7 105°; C5-C6-C7-N8 131°; C6-C7-N9-H20 32°", "energy_above_the_lowest_ev": 0.000}
{"conformer": "2", "shape": "C4-C5-C6-C7 65°; C5-C6-C7-N8 -132°; C6-C7-N9-H20 -32°", "energy_above_the_lowest_ev": 0.000}
{"conformer": "3", "shape": "C4-C5-C6-C7 84°; C5-C6-C7-N8 -1°; C6-C7-N9-H20 29°", "energy_above_the_lowest_ev": 0.007}
{"conformer": "4", "shape": "C4-C5-C6-C7 82°; C5-C6-C7-N8 -1°; C6-C7-N9-H20 -168°", "energy_above_the_lowest_ev": 0.007}
{"conformer": "5", "shape": "C4-C5-C6-C7 65°; C5-C6-C7-N8 -125°; C6-C7-N9-H20 -165°", "energy_above_the_lowest_ev": 0.036}